# Isomers (calculated, gas phase, 298.15 K)

## C15H13N (±0.7 kcal/mol)

isomer: enthalpy above the lowest of these (kcal/mol)
CNc1ccc2ccc3ccccc3c2c1: 0.0
N#CCc1ccc(Cc2ccccc2)cc1: 16.0
C=C/C(=N\c1ccccc1)c1ccccc1: 34.5
C#CCc1ccc(-c2ccc(N)cc2)cc1: 46.2
C#Cc1cccc(N(C)c2ccccc2)c1: 58.8

## C6H10ClN (±0.18 kcal/mol)

Cl/C=N\CC1CCC1: 0.0
Cl/C=N/CC1CCC1: 2.5

## C8H7BN4O3 (±0.7 kcal/mol)

O=C(c1cnnc(B(O)O)c1)c1c[nH]cn1: 0.0
O/N=C/c1cncc2ncnc(B(O)O)c12: 20.5

## C14H19N5O3S2 (±0.3 kcal/mol)

O=S(=O)(NC#Cc1nnn[nH]1)[C@@H]1C[C@@H]2CCC[C@]23CSCC[C@@H]3O1: 0.0
O=S(=O)(NC#Cc1nnn[nH]1)[C@@H]1C[C@@H]2CCC[C@@]23CSCC[C@@H]3O1: 0.5
O=S(=O)(NC#Cc1nnn[nH]1)[C@@H]1C[C@@H]2CCC[C@@]23CSCC[C@H]3O1: 5.0
O=S(=O)(NC#Cc1nnn[nH]1)[C@@H]1C[C@H]2CCC[C@@]23CSCC[C@@H]3O1: 18.4

## C7H9F (±0.18 kcal/mol)

C=C(C)C(=C)/C=C\F: 0.0
C=C(C)C(=C)/C=C/F: 0.2

## C8H11FO3 (±0.2 kcal/mol)

O=C(O)CC(=O)[C@@H]1CCC[C@H]1F: 0.0
O=C(O)CC(=O)[C@@H]1CCC[C@@H]1F: 0.0

## C6H9F3N2O3 (±0.2 kcal/mol)

N[C@@H](C(=O)NCOC(F)(F)F)[C@H]1CO1: 0.0
N[C@@H](C(=O)NCOC(F)(F)F)[C@@H]1CO1: 0.5

## C6H7F3O3 (±0.5 kcal/mol)

C=C[C@@H](O)C(=O)OCC(F)(F)F: 0.0
C=CCOC(=O)[C@@H](O)C(F)(F)F: 1.2